**Isomers, calculated (gas phase, 298.15 K)**

C10H16O3 (±0.2 kcal/mol)

{"isomer": "CC(=O)O[C@H]1CCC[C@H](C2CC2)O1", "relative_enthalpy_kcal_per_mol": 0.0}
{"isomer": "CC(=O)O[C@H]1CCC[C@@H](C2CC2)O1", "relative_enthalpy_kcal_per_mol": 0.5}

C13H16NP (±0.7 kcal/mol)

{"isomer": "Cc1cnc(C)c2ccc(P(C)C)cc12", "relative_enthalpy_kcal_per_mol": 0.0}
{"isomer": "Cc1ccc(-c2ccc(P(C)C)[nH]2)cc1", "relative_enthalpy_kcal_per_mol": 6.4}
{"isomer": "CP(C)[C@@H]1C=C[C@@H](c2ccncc2)C=C1", "relative_enthalpy_kcal_per_mol": 32.5}

C7H12F2N2OS (±0.2 kcal/mol)

{"isomer": "FC(F)[C@H]1OCN[C@@H]1CS[C@H]1CN1", "relative_enthalpy_kcal_per_mol": 0.0}
{"isomer": "FC(F)[C@H]1OCN[C@@H]1CS[C@@H]1CN1", "relative_enthalpy_kcal_per_mol": 0.1}
{"isomer": "FC(F)[C@H]1OCN[C@H]1CS[C@@H]1CN1", "relative_enthalpy_kcal_per_mol": 2.7}
{"isomer": "FC(F)[C@H]1OCN[C@H]1CS[C@H]1CN1", "relative_enthalpy_kcal_per_mol": 2.8}

C14H21N (±0.2 kcal/mol)

{"isomer": "CC(C)(C)C/N=C/CCc1ccccc1", "relative_enthalpy_kcal_per_mol": 0.0}
{"isomer": "CC(C)(C)C/N=C\\CCc1ccccc1", "relative_enthalpy_kcal_per_mol": 2.7}

C8H15BOSi (±0.5 kcal/mol)

{"isomer": "C[Si](C)(C)CBc1ccco1", "relative_enthalpy_kcal_per_mol": 0.0}
{"isomer": "C[Si](C)(C)BCc1ccco1", "relative_enthalpy_kcal_per_mol": 27.9}

C5H7BrN2O2 (±0.2 kcal/mol)

{"isomer": "CC(=O)N[C@H]1C(=O)N[C@H]1Br", "relative_enthalpy_kcal_per_mol": 0.0}
{"isomer": "CC(=O)N[C@H]1C(=O)N[C@@H]1Br", "relative_enthalpy_kcal_per_mol": 0.1}

C5H6N2O4S (±0.5 kcal/mol)

{"isomer": "CS(=O)(=O)c1cc(=O)[nH]c(=O)[nH]1", "relative_enthalpy_kcal_per_mol": 0.0}
{"isomer": "NC(=O)CS(=O)(=O)c1cnoc1", "relative_enthalpy_kcal_per_mol": 49.3}
{"isomer": "CS(=O)(=O)CC(=O)c1conn1", "relative_enthalpy_kcal_per_mol": 66.7}

C10H16O5 (±0.7 kcal/mol)

{"isomer": "CC(C)(C)CC(=O)OC(=O)CCC(=O)O", "relative_enthalpy_kcal_per_mol": 0.0}
{"isomer": "COC(=O)CC(=O)OC(=O)CC(C)(C)C", "relative_enthalpy_kcal_per_mol": 13.0}
{"isomer": "COC(=O)[C@H](CCOC(C)=O)CC(C)=O", "relative_enthalpy_kcal_per_mol": 18.8}